Calculated enthalpies of isomers (isolated molecules, 298.15 K)

C18H25NO2 (±1.3 kJ/mol)

isomer: enthalpy above the lowest of these (kJ/mol)
Cc1ccccc1[C@@H](N)OC(=O)C1C[C@@H]2CCCC[C@H]2C1: 5.3
Cc1ccccc1[C@@H](N)OC(=O)[C@H]1C[C@H]2CCCC[C@H]2C1: 6.0
Cc1ccccc1[C@@H](N)OC(=O)[C@@H]1C[C@H]2CCCC[C@H]2C1: 5.4
Cc1ccccc1[C@@H](N)OC(=O)C1C[C@H]2CCCC[C@@H]2C1: 0.0

C12H14N4O3S (±1.3 kJ/mol)

O[C@@](Oc1cnccn1)(c1ncoc1S)[C@H]1CCCN1: 9.7
O[C@@](Oc1cnccn1)(c1ncoc1S)[C@@H]1CCCN1: 0.0

C9H8N4 (±1 kJ/mol)

C(=N\c1cn[nH]c1)/c1cccnc1: 0.0
C(=N/c1cn[nH]c1)/c1cccnc1: 26.6

C10H15F3 (±1 kJ/mol)

CC(C)(C)/C=C(\C1CC1)C(F)(F)F: 0.0
CC(C)(C)/C=C(/C1CC1)C(F)(F)F: 7.7

C7H7F3O (±0.9 kJ/mol)

C=C/C=C/C=C/OC(F)(F)F: 1.7
C=C/C=C/C=C\OC(F)(F)F: 0.0
C=C/C=C\C=C/OC(F)(F)F: 6.2
C=C/C=C\C=C\OC(F)(F)F: 7.3

C12H12Cl2 (±3 kJ/mol)

Clc1ccc([C@@H]2C=CCC[C@H]2Cl)cc1: 0.0
C#CCCC[C@@H](Cl)c1ccc(Cl)cc1: 138.8
ClC[C@@H]1C[C@@H]1/C=C/c1ccc(Cl)cc1: 104.3
ClC/C(=C\c1ccc(Cl)cc1)C1CC1: 110.0
ClC/C=C(/c1ccc(Cl)cc1)C1CC1: 113.1
CC#CCC[C@@H](Cl)c1ccc(Cl)cc1: 121.5
ClC/C=C/[C@@H]1C[C@@H]1c1ccc(Cl)cc1: 113.1
Clc1ccc([C@@H]2CCC=C[C@H]2Cl)cc1: 4.4

C7H14FN3O (±0.9 kJ/mol)

N[C@@H](F)N1C[C@@H]2CCCN[C@@H]2O1: 6.8
N[C@@H](F)N1C[C@H]2CCCN[C@H]2O1: 0.0
N[C@@H](F)N1C[C@@H]2CCCN[C@H]2O1: 26.1
N[C@@H](F)N1C[C@H]2CCCN[C@@H]2O1: 27.5

C11H22FOPSi (±1 kJ/mol)

CP(C)[C@@H]1CC[C@@H](F)[C@H]1[Si](C)(C)CC=O: 0.0
CP(C)[C@@H]1CC[C@H](F)[C@H]1[Si](C)(C)CC=O: 4.9
CP(C)[C@@H]1CC[C@H](F)[C@@H]1[Si](C)(C)CC=O: 12.0
CP(C)[C@@H]1CC[C@@H](F)[C@@H]1[Si](C)(C)CC=O: 6.7